Deprotonation enthalpies (calculated, gas phase, 298.15 K, ±0.5 kcal/mol):

**NC1CCN(C(F)(F)F)C(=O)C1**

ion formed: atom, deprotonation enthalpy (kcal/mol)
NC1[CH-]C(=O)N(C(F)(F)F)CC1: C, 359.3
[NH-]C1CCN(C(F)(F)F)C(=O)C1: N, 377.7

**C#CC1C=CC2=CC=CC21**

[C-]#CC1C=CC2=CC=CC21: C, 374.8

**C[Si](C)(C)c1c[nH]nn1**

C[Si](C)(C)c1c[n-]nn1: N, 338.6